**Calculated enthalpies of isomers of C7H13N3 (isolated molecules, 298.15 K, ±0.8 kJ/mol)**

isomer: relative enthalpy (kJ/mol)
[N-]=[N+]=C[C@@H]1CCC[C@H]1CN: 0
[N-]=[N+]=C[C@@H]1CCC[C@@H]1CN: 0